Calculated positions (Å), relaxed molecules. Atoms in the order of the SMILES, hydrogens last

Nc1ccc(CC(=O)/C=C/OC(F)(F)F)cc1:

atom x y z
N1 1.358 -0.538 -4.285
C2 1.363 -0.723 -2.902
C3 0.746 -1.834 -2.329
C4 0.702 -1.979 -0.947
C5 1.270 -1.031 -0.102
C6 1.212 -1.168 1.398
C7 0.464 -0.008 2.021
O8 0.991 0.740 2.821
C9 -0.942 0.164 1.586
C10 -1.670 1.138 2.123
O11 -2.980 1.305 1.744
C12 -3.632 2.339 2.326
F13 -4.863 2.347 1.861
F14 -3.058 3.507 2.050
F15 -3.672 2.221 3.651
C16 1.884 0.080 -0.683
C17 1.932 0.236 -2.059
H18 2.101 0.046 -4.630
H19 1.278 -1.386 -4.819
H20 0.297 -2.585 -2.966
H21 0.221 -2.852 -0.523
H22 0.692 -2.093 1.658
H23 2.205 -1.194 1.843
H24 -1.361 -0.497 0.839
H25 -1.278 1.822 2.862
H26 2.330 0.835 -0.047
H27 2.409 1.108 -2.488

Bonds of each atom but hydrogen, with their lengths:
N1: C2 1.395, H18 1.006, H19 1.005
C2: N1 1.395, C3 1.394, C17 1.398
C3: C2 1.394, C4 1.390, H20 1.082
C4: C3 1.390, C5 1.391, H21 1.083
C5: C4 1.391, C6 1.507, C16 1.396
C6: C5 1.507, C7 1.514, H22 1.093, H23 1.088
C7: C6 1.514, O8 1.215, C9 1.482
O8: C7 1.215
C9: C7 1.482, C10 1.329, H24 1.082
C10: C9 1.329, O11 1.374, H25 1.081
O11: C10 1.374, C12 1.354
C12: O11 1.354, F13 1.316, F14 1.330, F15 1.331
F13: C12 1.316
F14: C12 1.330
F15: C12 1.331
C16: C5 1.396, C17 1.386, H26 1.083
C17: C2 1.398, C16 1.386, H27 1.083

Double bonds: C7=O8, C9=C10
Aromatic bonds: C2:C3, C2:C17, C3:C4, C4:C5, C5:C16, C16:C17

Angles: N1–C2–C3 121°, N1–C2–C17 121°, C3–C2–C17 119°, C2–C3–C4 120°, C3–C4–C5 121°, C4–C5–C6 122°, C4–C5–C16 118°, C6–C5–C16 120°, C5–C6–C7 111°, C6–C7–O8 122°, C6–C7–C9 116°, O8–C7–C9 122°, C7–C9–C10 119°, C9–C10–O11 120°, C10–O11–C12 116°, O11–C12–F13 108°, O11–C12–F14 112°, O11–C12–F15 112°, F13–C12–F14 109°, F13–C12–F15 109°, F14–C12–F15 107°, C5–C16–C17 121°, C2–C17–C16 120°

CC(C)[C@H](O)c1ccccc1:

atom x y z
C1 0.349 3.067 -0.490
C2 -0.230 1.671 -0.295
C3 -1.070 1.611 0.974
C4 0.888 0.631 -0.259
O5 1.610 0.758 -1.481
C6 0.377 -0.776 -0.076
C7 0.545 -1.443 1.136
C8 0.053 -2.734 1.309
C9 -0.607 -3.372 0.266
C10 -0.771 -2.715 -0.951
C11 -0.284 -1.425 -1.119
H12 0.984 3.332 0.357
H13 -0.451 3.805 -0.548
H14 0.946 3.126 -1.395
H15 -0.863 1.425 -1.153
H16 -1.556 0.645 1.098
H17 -0.449 1.793 1.854
H18 -1.842 2.380 0.951
H19 1.546 0.874 0.587
H20 2.237 0.034 -1.528
H21 1.061 -0.947 1.948
H22 0.191 -3.240 2.254
H23 -0.985 -4.376 0.396
H24 -1.279 -3.209 -1.767
H25 -0.403 -0.915 -2.067

Bonds of each atom but hydrogen, with their lengths:
C1: C2 1.524, H12 1.091, H13 1.090, H14 1.086
C2: C1 1.524, C3 1.523, C4 1.527, H15 1.094
C3: C2 1.523, H16 1.088, H17 1.092, H18 1.090
C4: C2 1.527, O5 1.425, C6 1.508, H19 1.099
O5: C4 1.425, H20 0.959
C6: C4 1.508, C7 1.394, C11 1.395
C7: C6 1.394, C8 1.392, H21 1.082
C8: C7 1.392, C9 1.389, H22 1.081
C9: C8 1.389, C10 1.393, H23 1.081
C10: C9 1.393, C11 1.389, H24 1.081
C11: C6 1.395, C10 1.389, H25 1.083

Aromatic bonds: C6:C7, C6:C11, C7:C8, C8:C9, C9:C10, C10:C11

Angles: C1–C2–C3 111°, C1–C2–C4 110°, C3–C2–C4 111°, C2–C4–O5 107°, C2–C4–C6 113°, O5–C4–C6 111°, C4–C6–C7 121°, C4–C6–C11 120°, C7–C6–C11 119°, C6–C7–C8 121°, C7–C8–C9 120°, C8–C9–C10 120°, C9–C10–C11 120°, C6–C11–C10 121°

COc1ccc(CC=C=CP(C)C)cc1:

atom x y z
C1 1.515 1.427 -3.644
O2 2.194 1.035 -2.468
C3 1.510 1.154 -1.298
C4 2.204 0.767 -0.148
C5 1.593 0.846 1.089
C6 0.281 1.311 1.222
C7 -0.390 1.344 2.566
C8 -0.832 -0.020 3.053
C9 -0.542 -1.140 2.439
C10 -0.263 -2.224 1.765
P11 -1.315 -2.929 0.453
C12 -2.602 -1.632 0.325
C13 -0.273 -2.456 -0.991
C14 -0.393 1.693 0.071
C15 0.206 1.622 -1.189
H16 1.244 2.485 -3.610
H17 2.207 1.258 -4.461
H18 0.615 0.830 -3.800
H19 3.218 0.407 -0.253
H20 2.138 0.538 1.973
H21 0.284 1.779 3.308
H22 -1.263 1.998 2.524
H23 -1.410 -0.052 3.972
H24 0.648 -2.770 1.991
H25 -3.230 -1.648 1.214
H26 -2.166 -0.639 0.213
H27 -3.227 -1.854 -0.540
H28 -0.808 -2.701 -1.910
H29 -0.035 -1.392 -0.978
H30 0.653 -3.030 -0.978
H31 -1.410 2.059 0.145
H32 -0.351 1.934 -2.059

Bonds of each atom but hydrogen, with their lengths:
C1: O2 1.413, H16 1.093, H17 1.084, H18 1.091
O2: C1 1.413, C3 1.360
C3: O2 1.360, C4 1.398, C15 1.390
C4: C3 1.398, C5 1.382, H19 1.081
C5: C4 1.382, C6 1.398, H20 1.083
C6: C5 1.398, C7 1.503, C14 1.387
C7: C6 1.503, C8 1.514, H21 1.093, H22 1.092
C8: C7 1.514, C9 1.310, H23 1.086
C9: C8 1.310, C10 1.307
C10: C9 1.307, P11 1.823, H24 1.086
P11: C10 1.823, C12 1.832, C13 1.842
C12: P11 1.832, H25 1.089, H26 1.090, H27 1.090
C13: P11 1.842, H28 1.091, H29 1.090, H30 1.090
C14: C6 1.387, C15 1.397, H31 1.083
C15: C3 1.390, C14 1.397, H32 1.079

Double bonds: C8=C9, C9=C10
Aromatic bonds: C3:C4, C3:C15, C4:C5, C5:C6, C6:C14, C14:C15

Angles: C1–O2–C3 117°, O2–C3–C4 116°, O2–C3–C15 125°, C4–C3–C15 120°, C3–C4–C5 120°, C4–C5–C6 121°, C5–C6–C7 121°, C5–C6–C14 118°, C7–C6–C14 121°, C6–C7–C8 113°, C7–C8–C9 124°, C8–C9–C10 177°, C9–C10–P11 125°, C10–P11–C12 100°, C10–P11–C13 98°, C12–P11–C13 99°, C6–C14–C15 122°, C3–C15–C14 119°

COC/C=C/C=N\c1ccc(OC)cc1:

atom x y z
C1 -2.196 3.649 -0.961
O2 -1.103 2.942 -0.421
C3 -0.188 3.805 0.199
C4 0.959 3.036 0.754
C5 1.103 1.709 0.666
C6 2.271 1.056 1.248
N7 2.553 -0.191 1.243
C8 1.658 -1.089 0.609
C9 0.652 -1.713 1.333
C10 -0.188 -2.651 0.730
C11 -0.013 -2.970 -0.611
O12 -0.770 -3.875 -1.296
C13 -1.794 -4.522 -0.571
C14 1.001 -2.350 -1.341
C15 1.831 -1.423 -0.736
H16 -2.741 4.190 -0.182
H17 -1.865 4.365 -1.720
H18 -2.856 2.919 -1.420
H19 -0.678 4.365 1.008
H20 0.182 4.551 -0.519
H21 1.718 3.625 1.261
H22 0.357 1.110 0.163
H23 2.987 1.709 1.745
H24 0.524 -1.470 2.379
H25 -0.962 -3.116 1.320
H26 -2.526 -3.806 -0.192
H27 -2.279 -5.196 -1.270
H28 -1.386 -5.096 0.263
H29 1.126 -2.613 -2.382
H30 2.623 -0.951 -1.300

Bonds of each atom but hydrogen, with their lengths:
C1: O2 1.409, H16 1.094, H17 1.095, H18 1.086
O2: C1 1.409, C3 1.402
C3: O2 1.402, C4 1.488, H19 1.099, H20 1.100
C4: C3 1.488, C5 1.338, H21 1.086
C5: C4 1.338, C6 1.459, H22 1.081
C6: C5 1.459, N7 1.278, H23 1.089
N7: C6 1.278, C8 1.418
C8: N7 1.418, C9 1.388, C15 1.397
C9: C8 1.388, C10 1.396, H24 1.081
C10: C9 1.396, C11 1.389, H25 1.079
C11: C10 1.389, O12 1.364, C14 1.395
O12: C11 1.364, C13 1.412
C13: O12 1.412, H26 1.092, H27 1.085, H28 1.092
C14: C11 1.395, C15 1.384, H29 1.081
C15: C8 1.397, C14 1.384, H30 1.081

Double bonds: C4=C5, C6=N7
Aromatic bonds: C8:C9, C8:C15, C9:C10, C10:C11, C11:C14, C14:C15

Angles: C1–O2–C3 112°, O2–C3–C4 110°, C3–C4–C5 125°, C4–C5–C6 120°, C5–C6–N7 128°, C6–N7–C8 119°, N7–C8–C9 121°, N7–C8–C15 120°, C9–C8–C15 119°, C8–C9–C10 121°, C9–C10–C11 120°, C10–C11–O12 125°, C10–C11–C14 120°, O12–C11–C14 116°, C11–O12–C13 117°, C11–C14–C15 120°, C8–C15–C14 120°

C#CCSCC#N:

atom x y z
C1 -1.493 -1.903 -0.524
C2 -0.873 -0.954 -0.932
C3 -0.104 0.203 -1.366
S4 1.558 0.251 -0.639
C5 1.087 0.289 1.106
C6 0.285 1.465 1.429
N7 -0.378 2.389 1.638
H8 -2.051 -2.741 -0.186
H9 0.058 0.181 -2.443
H10 -0.627 1.127 -1.119
H11 0.528 -0.610 1.359
H12 2.012 0.302 1.677

Bonds of each atom but hydrogen, with their lengths:
C1: C2 1.205, H8 1.062
C2: C1 1.205, C3 1.455
C3: C2 1.455, S4 1.815, H9 1.089, H10 1.090
S4: C3 1.815, C5 1.808
C5: S4 1.808, C6 1.460, H11 1.088, H12 1.087
C6: C5 1.460, N7 1.156
N7: C6 1.156

Triple bonds: C1#C2, C6#N7

Angles: C1–C2–C3 178°, C2–C3–S4 113°, C3–S4–C5 99°, S4–C5–C6 112°, C5–C6–N7 177°

C=CC(=C)/C=C\Cc1ccccc1:

atom x y z
C1 -0.994 -2.369 2.113
C2 -0.419 -1.411 2.849
C3 0.776 -0.664 2.452
C4 1.204 0.372 3.193
C5 1.494 -1.102 1.236
C6 1.664 -0.380 0.123
C7 1.111 0.991 -0.141
C8 0.102 0.950 -1.264
C9 0.370 1.521 -2.505
C10 -0.564 1.452 -3.536
C11 -1.778 0.811 -3.334
C12 -2.056 0.237 -2.095
C13 -1.121 0.304 -1.070
H14 -0.594 -2.656 1.150
H15 -1.880 -2.878 2.459
H16 -0.854 -1.137 3.804
H17 0.670 0.671 4.085
H18 2.091 0.925 2.923
H19 1.876 -2.117 1.252
H20 2.196 -0.837 -0.704
H21 1.922 1.669 -0.413
H22 0.645 1.383 0.761
H23 1.315 2.024 -2.667
H24 -0.340 1.900 -4.495
H25 -2.506 0.756 -4.132
H26 -3.000 -0.261 -1.930
H27 -1.335 -0.151 -0.110

Bonds of each atom but hydrogen, with their lengths:
C1: C2 1.338, H14 1.082, H15 1.079
C2: C1 1.338, C3 1.464, H16 1.085
C3: C2 1.464, C4 1.344, C5 1.479
C4: C3 1.344, H17 1.082, H18 1.080
C5: C3 1.479, C6 1.338, H19 1.085
C6: C5 1.338, C7 1.502, H20 1.084
C7: C6 1.502, C8 1.510, H21 1.092, H22 1.088
C8: C7 1.510, C9 1.392, C13 1.397
C9: C8 1.392, C10 1.393, H23 1.083
C10: C9 1.393, C11 1.388, H24 1.082
C11: C10 1.388, C12 1.394, H25 1.082
C12: C11 1.394, C13 1.389, H26 1.080
C13: C8 1.397, C12 1.389, H27 1.084

Double bonds: C1=C2, C3=C4, C5=C6
Aromatic bonds: C8:C9, C8:C13, C9:C10, C10:C11, C11:C12, C12:C13

Angles: C1–C2–C3 125°, C2–C3–C4 120°, C2–C3–C5 118°, C4–C3–C5 122°, C3–C5–C6 126°, C5–C6–C7 126°, C6–C7–C8 111°, C7–C8–C9 122°, C7–C8–C13 120°, C9–C8–C13 119°, C8–C9–C10 121°, C9–C10–C11 120°, C10–C11–C12 120°, C11–C12–C13 120°, C8–C13–C12 121°

CC(=O)C[C@H](CO)CCF:

atom x y z
C1 -1.122 0.389 -2.987
C2 -1.329 0.167 -1.510
O3 -2.301 -0.420 -1.086
C4 -0.263 0.732 -0.598
C5 -0.396 0.329 0.864
C6 0.470 1.236 1.735
O7 1.811 1.350 1.293
C8 -0.175 -1.171 1.095
C9 1.184 -1.740 0.774
F10 2.128 -1.355 1.741
H11 -0.940 1.444 -3.189
H12 -0.238 -0.156 -3.316
H13 -1.991 0.045 -3.539
H14 0.722 0.485 -0.999
H15 -0.323 1.822 -0.687
H16 -1.433 0.518 1.158
H17 0.431 0.899 2.776
H18 0.062 2.246 1.699
H19 2.267 0.542 1.545
H20 -0.902 -1.717 0.490
H21 -0.397 -1.413 2.137
H22 1.162 -2.827 0.793
H23 1.570 -1.406 -0.189

Bonds of each atom but hydrogen, with their lengths:
C1: C2 1.508, H11 1.089, H12 1.089, H13 1.085
C2: C1 1.508, O3 1.212, C4 1.512
O3: C2 1.212
C4: C2 1.512, C5 1.522, H14 1.092, H15 1.095
C5: C4 1.522, C6 1.527, C8 1.534, H16 1.094
C6: C5 1.527, O7 1.417, H17 1.095, H18 1.090
O7: C6 1.417, H19 0.961
C8: C5 1.534, C9 1.508, H20 1.092, H21 1.093
C9: C8 1.508, F10 1.405, H22 1.087, H23 1.090
F10: C9 1.405

Double bond: C2=O3

Angles: C1–C2–O3 122°, C1–C2–C4 116°, O3–C2–C4 122°, C2–C4–C5 115°, C4–C5–C6 110°, C4–C5–C8 113°, C6–C5–C8 114°, C5–C6–O7 114°, C5–C8–C9 118°, C8–C9–F10 111°